Geometry (computed, gas phase, Å, at the energy minimum)

C/N=C(/Cc1ccc(F)cc1)c1cccs1, C13H12FNS

Rotational constants (GHz): 0.728, 0.312, 0.265

28
C13H12FNS
H 0.4640 0.3611 -2.3686
C 0.2597 -1.3071 -1.0463
C 0.8668 -2.1570 -0.1201
C -0.0796 1.6097 0.0180
H 1.8682 -1.9329 0.2243
H 2.0027 -0.3508 -1.8670
C 1.1578 0.9231 -0.4145
C -1.0786 -3.5308 -0.0872
C 1.0025 -0.0853 -1.5302
H -2.3421 2.7194 2.2238
H 0.6633 -3.9450 1.0787
C 2.5537 2.0136 1.1679
S -1.2124 2.1934 -1.1451
C -1.0328 -1.5955 -1.4753
C -0.5466 1.8262 1.2901
N 2.3180 1.0621 0.0981
H -1.5180 -0.9411 -2.1874
H 2.5223 1.4945 2.1273
C -1.8113 2.4679 1.3190
H -0.0102 1.5121 2.1717
C -1.7144 -2.7124 -0.9999
H 3.5591 2.4107 1.0491
C 0.2045 -3.2768 0.3652
H -2.7162 -2.9486 -1.3258
H -3.2044 3.2288 -0.2058
C -2.2864 2.7363 0.0663
H 1.8374 2.8369 1.1951
F -1.7272 -4.6127 0.3785

C#CCC(=O)/C=C/CC(=O)OC, C9H10O3

Rotational constants (GHz): 1.837, 0.376, 0.343

22
C9H10O3
H 3.4147 0.0544 -3.0245
O 1.3413 -0.0761 -3.0308
H 0.0063 -1.6011 -1.3327
H -0.9357 -0.2768 -1.9848
O 1.9041 0.7258 -1.0100
H 0.2529 -0.2525 0.8680
C 2.5594 0.4831 -3.5394
C 1.1415 0.1253 -1.7216
H 2.5764 0.2285 -4.5922
C -0.1483 -0.5201 -1.2734
C -0.5167 -0.1274 0.1176
C -2.0991 0.7503 1.8206
C -1.7197 0.3464 0.4531
C -0.6171 -1.9988 3.4748
C -0.8220 -0.8338 3.2465
C -1.0948 0.5715 2.9587
H 2.5638 1.5609 -3.4034
H -0.1644 1.0821 2.7032
H -1.5228 1.0577 3.8326
H -2.4972 0.4837 -0.2886
H -0.4357 -3.0231 3.6854
O -3.1869 1.2400 2.0409

C=C(C)c1ccc(-c2ccc(OC)cc2)s1, C14H14OS

Rotational constants (GHz): 1.841, 0.187, 0.171

30
C14H14OS
C -1.3177 -2.4271 -1.5865
H -1.9349 -3.2571 -1.2802
C 0.9244 1.3824 4.5323
C 0.2655 -0.2633 -2.3181
H 0.5873 2.3980 -1.1766
H -2.9564 -3.9875 -3.1908
C 1.5411 3.6384 3.7129
H 1.7169 3.8248 4.7693
C -0.9486 -1.4702 -0.6437
C 0.8212 1.8320 2.1176
H 0.5897 0.3632 4.3943
H 0.9035 0.5605 -2.6067
C -1.9736 -4.2879 -3.5576
O -1.1911 -3.1618 -3.9035
C -0.1555 -0.3779 -0.9852
H 2.4648 3.8347 3.1677
H 0.2293 -1.1160 -4.2906
C 0.2384 0.6257 0.0044
C 0.9211 2.6170 0.9958
H 1.2140 3.6552 1.0304
H 0.7926 4.3467 3.3563
H -2.0879 -4.8638 -4.4696
H -1.3021 -1.5773 0.3735
H 1.1286 1.7060 5.5426
C -0.8935 -2.2913 -2.9041
H -1.4743 -4.8969 -2.8021
C -0.1005 -1.1992 -3.2652
C 0.5900 1.9346 -0.2017
C 1.0822 2.2238 3.5009
S 0.3256 0.2346 1.6841

O=C1OC[C@@H]1C(F)F, C4H4F2O2

Rotational constants (GHz): 3.723, 1.550, 1.375

12
C4H4F2O2
H -1.1959 -0.2173 1.4159
O -1.7828 0.4702 -0.4859
F 1.7989 -0.7840 1.2778
C -0.6081 0.6924 -1.1397
C -1.1698 -0.5407 0.3812
F 0.8801 1.1972 1.2729
H 2.1264 0.5749 -0.1434
C 0.1667 -0.3505 -0.3368
H 0.5034 -1.1900 -0.9390
H -1.6516 -1.5020 0.2430
C 1.3125 0.1929 0.4697
O -0.3799 1.4570 -2.0157

NCc1nc([N+](=O)[O-])c[nH]1, C4H6N4O2

Rotational constants (GHz): 4.294, 0.737, 0.638

16
C4H6N4O2
O 1.0161 -0.2971 -3.8050
N 0.2713 -1.0077 0.1248
H 1.1369 -1.9399 -1.6211
H 0.6881 0.2322 2.9366
H -0.7658 -0.1620 3.5417
C -0.2875 0.2184 0.3231
H -1.9209 0.3594 1.6539
C 0.6555 -1.0877 -1.1828
C -0.8585 0.6048 1.6467
H 0.3859 -1.6896 0.8557
N -0.2078 -0.1733 2.7004
C 0.2926 0.1253 -1.6985
N -0.2857 0.9382 -0.7735
O 0.1562 1.6564 -3.3893
H -0.7755 1.6876 1.7508
N 0.4990 0.5350 -3.0636

COC/C=C(/C)c1ccc(C#N)cc1, C12H13NO

Rotational constants (GHz): 1.039, 0.406, 0.307

27
C12H13NO
C -1.2454 1.1211 0.1072
H 1.9551 -1.6737 -1.7849
C 0.9286 -1.5368 -1.4767
C -0.5759 1.7140 1.1060
H -3.3474 1.0946 -0.3602
C 0.0064 -2.5657 -1.6725
C -2.4808 1.7462 -0.4769
H 3.8034 1.8181 1.4426
N 0.7616 -4.7991 -2.7507
H 3.0687 0.2333 1.7797
O 1.7921 1.7787 1.2513
C -0.8082 -0.1604 -0.4982
H -0.9337 2.6735 1.4610
C 0.5206 -0.3454 -0.8952
H -2.0339 -3.1925 -1.4426
H -2.7017 2.6939 0.0087
H -2.7560 -1.0717 -0.4201
C 0.4244 -3.8004 -2.2706
H 0.5784 1.3763 2.8652
H -2.3527 1.9189 -1.5459
C 2.9560 1.3158 1.8993
C -1.3246 -2.3923 -1.2895
C -1.7238 -1.1952 -0.7158
H 1.2297 0.4579 -0.7484
H 2.9317 1.5474 2.9684
C 0.6319 1.1649 1.7908
H 0.6955 0.0787 1.6680